## Computed geometry (isolated molecules, Å, at the energy minimum)

### CCSSCS, C3H8S3

14
CCSSCS
H 1.60 -0.74 -2.54
H -0.04 -0.16 -2.27
S -0.56 -1.27 0.48
C 0.93 -0.93 -0.51
H 1.35 0.02 -0.18
S 0.30 1.94 1.82
H -1.99 2.30 1.40
H 0.76 0.74 2.18
S -1.73 0.35 0.12
C 0.67 -0.94 -2.00
H -1.77 0.91 2.46
C -1.40 1.40 1.57
H 0.27 -1.90 -2.32
H 1.62 -1.73 -0.22

Rotational constants (GHz): 2.629, 1.181, 1.004

### CCSSC[SiH3], C3H10S2Si

16
CCSSC[SiH3]
H 0.02 1.56 -0.48
H -0.02 -2.40 -0.64
H 2.97 2.26 1.57
H -0.04 2.20 1.17
S -1.38 -0.61 1.34
H -1.58 -0.44 -1.03
C -1.80 -1.23 -0.31
H -2.88 -1.35 -0.28
Si 2.27 2.24 0.27
H -1.39 -2.85 -1.67
H 3.02 1.39 -0.67
H -1.37 -3.31 0.03
C -1.10 -2.53 -0.67
S 0.58 -0.11 1.16
C 0.53 1.56 0.49
H 2.17 3.61 -0.27

Rotational constants (GHz): 3.997, 0.801, 0.752

### CCSSCc1ccc(Cl)cc1, C9H11ClS2

23
CCSSCc1ccc(Cl)cc1
H 2.85 0.41 0.35
H 0.96 0.59 2.76
C 2.58 0.78 1.33
S 1.12 -1.55 1.87
C -0.11 -2.27 -0.79
H 3.35 0.46 2.04
S 1.54 -2.20 -0.00
H -0.72 -2.99 -0.25
H 0.47 -0.22 -2.46
H -0.54 2.04 -2.50
H 2.58 1.87 1.29
C -0.77 -0.94 -0.86
H 0.10 -2.67 -1.78
Cl -2.57 3.20 -0.88
H 0.44 0.62 1.08
C -1.89 1.61 -0.88
H -3.13 0.93 0.72
C 1.22 0.27 1.75
C -0.88 1.30 -1.79
H -2.14 -1.34 0.74
C -1.79 -0.60 0.03
C -0.33 0.03 -1.77
C -2.35 0.67 0.02

Rotational constants (GHz): 1.099, 0.356, 0.319